Geometry, computed (gas phase, Å, at the energy minimum):

19
C5H9ClN2O2
H -1.59 1.35 -1.20
C 0.17 0.06 0.22
C -2.68 -0.47 -1.08
C 2.49 0.23 1.29
H 0.24 -0.91 -1.58
C -1.48 0.32 -1.55
H 1.90 -1.19 -0.16
N 2.03 1.18 2.13
H 1.04 1.39 2.14
C 1.42 -0.66 0.66
H -2.71 -0.52 0.00
N -0.23 -0.20 -1.05
H -3.60 -0.04 -1.45
H -1.44 0.33 -2.64
H 1.12 -1.39 1.41
H 2.70 1.82 2.52
O -0.46 0.81 0.95
Cl -2.61 -2.15 -1.69
O 3.67 0.03 1.07

Structure: NC(=O)CC(=O)NCCCl